## Computed deprotonation enthalpies (isolated molecules, 298.15 K, ±2 kJ/mol)

### C=Cc1ccn(CNCOC2NCC(S)N2)c1

ion formed,atom,deprotonation enthalpy (kJ/mol)
C=Cc1ccn(CNCOC2NCC([S-])N2)c1,S,1447.8
C=Cc1ccn(C[N-]COC2NCC(S)N2)c1,N,1533.7

### C=Cc1ccnc2nc[nH]c12

ion formed,atom,deprotonation enthalpy (kJ/mol)
C=Cc1ccnc2nc[n-]c12,N,1390.2